Calculated conformers (isolated molecules, atoms numbered as in the SMILES, hydrogens last, ±0.004 eV):

C=C[C@H](C[C@H](C=C)C(C)C)P(C)C

conformer  shape                                                                                       energy above the lowest (eV)
1          C1-C2-C3-C4 -133°; C2-C3-C4-C5 173°; C3-C4-C5-C6 -58°; C4-C5-C6-C7 114°; C4-C5-C8-C9 -57°   0.000
2          C1-C2-C3-C4 -133°; C2-C3-C4-C5 168°; C3-C4-C5-C6 -67°; C4-C5-C6-C7 121°; C4-C5-C8-C9 -70°   0.023
3          C1-C2-C3-C4 26°; C2-C3-C4-C5 62°; C3-C4-C5-C6 177°; C4-C5-C6-C7 117°; C4-C5-C8-C9 58°       0.032
4          C1-C2-C3-C4 -133°; C2-C3-C4-C5 67°; C3-C4-C5-C6 -138°; C4-C5-C6-C7 114°; C4-C5-C8-C9 -54°   0.059
5          C1-C2-C3-C4 -126°; C2-C3-C4-C5 100°; C3-C4-C5-C6 -53°; C4-C5-C6-C7 119°; C4-C5-C8-C9 -177°  0.069

C=C[C@H](C[C@H](C=C)C1CCC1)P(C)C

conformer  shape                                                                                     energy above the lowest (eV)
1          C1-C2-C3-C4 19°; C2-C3-C4-C5 167°; C3-C4-C5-C6 -65°; C4-C5-C6-C7 121°; C4-C5-C8-C9 -66°   0.000
2          C1-C2-C3-C4 -128°; C2-C3-C4-C5 59°; C3-C4-C5-C6 -177°; C4-C5-C6-C7 119°; C4-C5-C8-C9 62°  0.020
3          C1-C2-C3-C4 19°; C2-C3-C4-C5 171°; C3-C4-C5-C6 -63°; C4-C5-C6-C7 118°; C4-C5-C8-C9 -72°   0.040
4          C1-C2-C3-C4 23°; C2-C3-C4-C5 65°; C3-C4-C5-C6 -171°; C4-C5-C6-C7 121°; C4-C5-C8-C9 180°   0.053
5          C1-C2-C3-C4 -133°; C2-C3-C4-C5 60°; C3-C4-C5-C6 -86°; C4-C5-C6-C7 127°; C4-C5-C8-C9 -66°  0.058

C=C[C@@H](C[C@H](C=C)P(C)C)OC(F)(F)F

conformer  shape                                                                                         energy above the lowest (eV)
1          C1-C2-C3-C4 -115°; C2-C3-C4-C5 -171°; C3-C4-C5-C6 -165°; C4-C5-C6-C7 134°; C4-C5-P8-C9 -170°  0.000
2          C1-C2-C3-C4 115°; C2-C3-C4-C5 -175°; C3-C4-C5-C6 -164°; C4-C5-C6-C7 -19°; C4-C5-P8-C9 -177°   0.026
3          C1-C2-C3-C4 -116°; C2-C3-C4-C5 -174°; C3-C4-C5-C6 -75°; C4-C5-C6-C7 140°; C4-C5-P8-C9 79°     0.055
4          C1-C2-C3-C4 117°; C2-C3-C4-C5 -176°; C3-C4-C5-C6 -142°; C4-C5-C6-C7 127°; C4-C5-P8-C9 -65°    0.076
5          C1-C2-C3-C4 114°; C2-C3-C4-C5 -173°; C3-C4-C5-C6 58°; C4-C5-C6-C7 116°; C4-C5-P8-C9 -154°     0.096

C=C[C@H](C[C@H](C=C)OC(F)(F)F)P(C)C

conformer  shape                                                                                       energy above the lowest (eV)
1          C1-C2-C3-C4 -121°; C2-C3-C4-C5 70°; C3-C4-C5-C6 -173°; C4-C5-C6-C7 115°; C4-C5-O8-C9 -145°  0.000
2          C1-C2-C3-C4 28°; C2-C3-C4-C5 66°; C3-C4-C5-C6 -175°; C4-C5-C6-C7 117°; C4-C5-O8-C9 -138°    0.057
3          C1-C2-C3-C4 20°; C2-C3-C4-C5 69°; C3-C4-C5-C6 -173°; C4-C5-C6-C7 -115°; C4-C5-O8-C9 -134°   0.075
4          C1-C2-C3-C4 31°; C2-C3-C4-C5 66°; C3-C4-C5-C6 -176°; C4-C5-C6-C7 8°; C4-C5-O8-C9 -133°      0.093
5          C1-C2-C3-C4 -134°; C2-C3-C4-C5 170°; C3-C4-C5-C6 -75°; C4-C5-C6-C7 -2°; C4-C5-O8-C9 -105°   0.108

C=C[C@@H](C[C@H](C=C)P(C)C)P(C)C

conformer  shape                                                                                      energy above the lowest (eV)
1          C1-C2-C3-C4 132°; C2-C3-C4-C5 -62°; C3-C4-C5-C6 -62°; C4-C5-C6-C7 125°; C4-C5-P8-C9 -168°  0.000
2          C1-C2-C3-C4 131°; C2-C3-C4-C5 -64°; C3-C4-C5-C6 -64°; C4-C5-C6-C7 131°; C4-C5-P8-C9 78°    0.003
3          C1-C2-C3-C4 -24°; C2-C3-C4-C5 -66°; C3-C4-C5-C6 -64°; C4-C5-C6-C7 125°; C4-C5-P8-C9 -69°   0.033
4          C1-C2-C3-C4 -19°; C2-C3-C4-C5 -167°; C3-C4-C5-C6 -169°; C4-C5-C6-C7 134°; C4-C5-P8-C9 85°  0.083
5          C1-C2-C3-C4 -23°; C2-C3-C4-C5 -71°; C3-C4-C5-C6 -71°; C4-C5-C6-C7 -15°; C4-C5-P8-C9 -57°   0.092

C=C[C@H](C[C@H](C=C)P(C)C)P(C)C

conformer  shape                                                                                       energy above the lowest (eV)
1          C1-C2-C3-C4 -125°; C2-C3-C4-C5 64°; C3-C4-C5-C6 -168°; C4-C5-C6-C7 -19°; C4-C5-P8-C9 71°    0.000
2          C1-C2-C3-C4 23°; C2-C3-C4-C5 66°; C3-C4-C5-C6 -166°; C4-C5-C6-C7 -19°; C4-C5-P8-C9 73°      0.049
3          C1-C2-C3-C4 18°; C2-C3-C4-C5 161°; C3-C4-C5-C6 -73°; C4-C5-C6-C7 -12°; C4-C5-P8-C9 -57°     0.067
4          C1-C2-C3-C4 -130°; C2-C3-C4-C5 60°; C3-C4-C5-C6 -149°; C4-C5-C6-C7 125°; C4-C5-P8-C9 -169°  0.067
5          C1-C2-C3-C4 -139°; C2-C3-C4-C5 70°; C3-C4-C5-C6 -70°; C4-C5-C6-C7 139°; C4-C5-P8-C9 80°     0.078